**Isomers, computed (gas phase, 298.15 K)**

**C12H15F5N2OS2 (±0.014 eV)**

| isomer | ΔH relative to the lowest isomer listed (eV) |
| --- | --- |
| OC[C@@H]1C[C@@H](C(F)(F)F)CS[C@@H]1NCc1cnc(C(F)F)s1 | 0.000 |
| OC[C@@H]1C[C@H](C(F)(F)F)CS[C@@H]1NCc1cnc(C(F)F)s1 | 0.023 |
| OC[C@@H]1C[C@@H](C(F)(F)F)CS[C@H]1NCc1cnc(C(F)F)s1 | 0.058 |
| OC[C@@H]1C[C@H](C(F)(F)F)CS[C@H]1NCc1cnc(C(F)F)s1 | 0.103 |

**C14H21N3O2S (±0.013 eV)**

| isomer | ΔH relative to the lowest isomer listed (eV) |
| --- | --- |
| C=C(C[C@@]12S[C@@H]1CNC[C@@H]2Oc1conn1)C(C)(C)C | 0.000 |
| C=C(C[C@@]12S[C@@H]1CNC[C@H]2Oc1conn1)C(C)(C)C | 0.113 |

**C17H32OS2Si (±0.013 eV)**

| isomer | ΔH relative to the lowest isomer listed (eV) |
| --- | --- |
| CCOC[C@@](C)(C[C@H](C)C[Si](C)(C)C)c1cc(SC)cs1 | 0.000 |
| CCOC[C@@](C)(C[C@@H](C)C[Si](C)(C)C)c1cc(SC)cs1 | 0.028 |

**C6H7FN2 (±0.008 eV)**

| isomer | ΔH relative to the lowest isomer listed (eV) |
| --- | --- |
| C=C[C@@H](F)N/C=C\C#N | 0.000 |
| C=C[C@@H](F)N/C=C/C#N | 0.088 |

**C14H23NO2 (±0.012 eV)**

| isomer | ΔH relative to the lowest isomer listed (eV) |
| --- | --- |
| CCOc1cccnc1[C@@H](C)[C@@H](O)C(C)(C)C | 0.000 |
| CCOc1cccnc1[C@@H](C)[C@H](O)C(C)(C)C | 0.082 |

**C7H8O4 (±0.009 eV)**

| isomer | ΔH relative to the lowest isomer listed (eV) |
| --- | --- |
| O=C(O)/C=C(\C(=O)O)C1CC1 | 0.000 |
| O=C(O)/C=C(/C(=O)O)C1CC1 | 0.026 |

**C18H22N4OSi (±0.04 eV)**

| isomer | ΔH relative to the lowest isomer listed (eV) |
| --- | --- |
| C[Si](C)(C)c1c[nH]c2c(CN)cc(C(=O)Nc3cccnc3)cc12 | 0.000 |
| C[Si](C)(C)c1cc2c(cc1NC(=O)c1cnccn1)C[C@@H]1CN[C@H]21 | 1.386 |

**C12H11FN2O3 (±0.012 eV)**

| isomer | ΔH relative to the lowest isomer listed (eV) |
| --- | --- |
| CC(=O)N[C@@H]1C(=O)NC(=O)[C@@H]1c1ccc(F)cc1 | 0.000 |
| CC(=O)N[C@@H]1C(=O)NC(=O)[C@H]1c1ccc(F)cc1 | 0.023 |